Bond dissociation enthalpy by substituent, calculated (gas phase, 298.15 K, machine-learned potential, ±0.6 kcal/mol)

substituent: molecule, product, bond dissociation enthalpy (kcal/mol)
- ethynyl: C#CCNC(=O)C(N)c1ccccc1, C#CC[NH] + NC([C]=O)c1ccccc1, 99.1
- chloro: NC(C(=O)NCCl)c1ccccc1, NC([C]=O)c1ccccc1 + [NH]CCl, 99.1
- H: CNC(=O)C(N)c1ccccc1, C[NH] + NC([C]=O)c1ccccc1, 99.1
- cyclopropyl: NC(C(=O)NCC1CC1)c1ccccc1, NC([C]=O)c1ccccc1 + [NH]CC1CC1, 99.2
- hydroxymethyl: NC(C(=O)NCCO)c1ccccc1, NC([C]=O)c1ccccc1 + [NH]CCO, 99.4
- mercapto: NC(C(=O)NCS)c1ccccc1, NC([C]=O)c1ccccc1 + [NH]CS, 99.4
- nitro: NC(C(=O)NC[N+](=O)[O-])c1ccccc1, NC([C]=O)c1ccccc1 + [NH]C[N+](=O)[O-], 99.4
- aminomethyl: NCCNC(=O)C(N)c1ccccc1, [NH]CCN + NC([C]=O)c1ccccc1, 99.5
- methylthio: CSCNC(=O)C(N)c1ccccc1, CSC[NH] + NC([C]=O)c1ccccc1, 99.6
- vinyl: C=CCNC(=O)C(N)c1ccccc1, C=CC[NH] + NC([C]=O)c1ccccc1, 100.2
- hydroxy: NC(C(=O)NCO)c1ccccc1, NC([C]=O)c1ccccc1 + [NH]CO, 100.3
- acetamido: CC(=O)NCNC(=O)C(N)c1ccccc1, CC(=O)NC[NH] + NC([C]=O)c1ccccc1, 101.1